Computed conformers (isolated molecules, atoms numbered as in the SMILES, hydrogens last, ±0.004 eV):

O=C(OB(O)C1CCCCC1)Oc1onc2ccnnc12:

| conformer | shape | relative energy (eV) |
| --- | --- | --- |
| 1 | O1-C2-O3-B4 2°; C2-O3-B4-O5 1°; O3-B4-O5-H22 -1°; O3-B4-C6-C7 70°; O1-C2-O12-C13 -8°; B4 on C6 equatorial; hydrogen bond O5-H···O1 1.93 Å | 0.000 |
| 2 | O1-C2-O3-B4 32°; C2-O3-B4-O5 -153°; O3-B4-O5-H22 5°; O3-B4-C6-C7 33°; O1-C2-O12-C13 -9°; B4 on C6 equatorial | 0.140 |
| 3 | O1-C2-O3-B4 -8°; C2-O3-B4-O5 -20°; O3-B4-O5-H22 -178°; O3-B4-C6-C7 -81°; O1-C2-O12-C13 -168°; B4 on C6 equatorial | 0.194 |
| 4 | O1-C2-O3-B4 -29°; C2-O3-B4-O5 -19°; O3-B4-O5-H22 -178°; O3-B4-C6-C7 -59°; O1-C2-O12-C13 7°; B4 on C6 equatorial | 0.196 |
| 5 | O1-C2-O3-B4 59°; C2-O3-B4-O5 5°; O3-B4-O5-H22 177°; O3-B4-C6-C7 -48°; O1-C2-O12-C13 -173°; B4 on C6 equatorial | 0.227 |

O=C(OB(O)O)Oc1nnsn1:

| conformer | shape | relative energy (eV) |
| --- | --- | --- |
| 1 | O1-C2-O3-B4 1°; C2-O3-B4-O5 0°; O3-B4-O5-H13 0°; O3-B4-O6-H14 -180°; O1-C2-O7-C8 -3°; hydrogen bond O5-H···O1 1.92 Å | 0.000 |
| 2 | O1-C2-O3-B4 137°; C2-O3-B4-O5 -9°; O3-B4-O5-H13 -177°; O3-B4-O6-H14 -5°; O1-C2-O7-C8 162° | 0.394 |
| 3 | O1-C2-O3-B4 153°; C2-O3-B4-O5 169°; O3-B4-O5-H13 -2°; O3-B4-O6-H14 1°; O1-C2-O7-C8 126° | 0.502 |

14
O=C(OB(O)O)Oc1nnsn1 conformer 1, 0.000 eV
O 0.08 -0.56 0.90
C -0.16 -0.02 -0.14
O -1.33 0.20 -0.70
B -2.53 -0.20 -0.08
O -2.59 -0.82 1.12
O -3.63 0.11 -0.80
O 0.80 0.47 -0.97
C 2.07 0.37 -0.49
N 2.52 1.31 0.39
N 3.76 1.08 0.68
S 4.27 -0.27 -0.14
N 2.87 -0.57 -0.89
H -1.71 -0.96 1.48
H -4.43 -0.16 -0.37

14
O=C(OB(O)O)Oc1nnsn1 conformer 2, 0.394 eV
O 0.82 -2.90 0.84
C 0.48 -1.82 0.51
O 0.18 -0.83 1.36
B 0.53 0.51 1.29
O 1.42 0.91 0.35
O 0.01 1.36 2.19
O 0.36 -1.55 -0.84
C -0.33 -0.52 -1.35
N -1.41 0.03 -0.71
N -1.93 0.97 -1.44
S -1.09 1.10 -2.85
N -0.01 -0.06 -2.54
H 1.62 1.85 0.41
H -0.63 0.95 2.78

14
O=C(OB(O)O)Oc1nnsn1 conformer 3, 0.502 eV
O 1.37 1.90 1.74
C 0.72 1.10 1.16
O 0.74 -0.21 1.38
B -0.28 -1.16 1.18
O 0.09 -2.45 1.29
O -1.57 -0.87 0.93
O -0.21 1.51 0.20
C -0.14 0.97 -1.03
N 1.00 0.36 -1.46
N 0.85 -0.05 -2.68
S -0.66 0.35 -3.20
N -1.16 1.06 -1.84
H 1.03 -2.56 1.46
H -1.78 0.06 0.87